# Calculated enthalpies of isomers (gas phase, 298.15 K)

## C6H10OS (±1.5 kJ/mol)

isomer	relative enthalpy (kJ/mol)
CCC=C=C[S@](C)=O	194.6
COC/C=C/C=C/S	119.3
OCC/C=C/C=C\S	72.0
CO/C=C/C=C\SC	106.8
C/C=C/C=C/[S@](C)=O	123.0
C/C=C/C(=O)CSC	16.9
CCCC(=O)/C=C\S	0.0
CC=C=CC[S@](C)=O	184.0

## C11H19NO5S (±1.2 kJ/mol)

isomer	relative enthalpy (kJ/mol)
CON[C@H]1CCO[C@H](/C=C/OCC(=O)OC)[C@H]1S	7.9
CON[C@H]1CCO[C@H](/C=C\OCC(=O)OC)[C@H]1S	13.6
CON[C@H]1CCO[C@H](/C=C\OCC(=O)OC)[C@@H]1S	8.6
CON[C@H]1CCO[C@@H](/C=C/OCC(=O)OC)[C@H]1S	0.0

## C12H12N2O (±1 kJ/mol)

isomer	relative enthalpy (kJ/mol)
C#CCCC(=O)/N=C/c1ccc(N)cc1	0.0
C#CCCC(=O)/N=C\c1ccc(N)cc1	13.1

## C13H11F3O2 (±1.2 kJ/mol)

isomer	relative enthalpy (kJ/mol)
FC(F)(F)O/C=C/C=C\C=C/Oc1ccccc1	5.2
FC(F)(F)O/C=C/C=C/C=C/Oc1ccccc1	1.8
FC(F)(F)O/C=C/C=C\C=C\Oc1ccccc1	6.4
FC(F)(F)O/C=C/C=C/C=C\Oc1ccccc1	0.0

## C6H11BO4S (±0.9 kJ/mol)

isomer	relative enthalpy (kJ/mol)
C=C[C@H](O/C=C\B(O)O)[S@@](C)=O	0.0
C=C[C@H](O/C=C/B(O)O)[S@](C)=O	5.0
C=C[C@H](O/C=C/B(O)O)[S@@](C)=O	8.3
C=C[C@H](O/C=C\B(O)O)[S@](C)=O	7.0

## C5H12OSi (±0.7 kJ/mol)

isomer	relative enthalpy (kJ/mol)
CC/C=C/OC[SiH3]	0.0
CC/C=C\OC[SiH3]	5.8

## C8H10O4 (±2 kJ/mol)

isomer	relative enthalpy (kJ/mol)
CC(=O)O[C@H](CO)c1ccco1	89.0
COC(=O)[C@H]1CC[C@H](C=O)C1=O	56.6
COC(=O)CC(=O)/C=C/CC=O	118.4
C=C[C@H](OC(=O)CC=O)C(C)=O	119.8
O=C(O)[C@H]1CC[C@H]([C@H]2CO2)C1=O	105.1
O=C[C@H]1C[C@H](C(=O)O)CCC1=O	0.0
C=C(C)COC(=O)/C=C/C(=O)O	69.4
COCC(=O)OCc1ccco1	157.6
CC(=O)C(=O)CCC(=O)C(C)=O	80.1
C=CCC(=O)C(=O)COC(C)=O	114.7
CC(=O)O/C=C\[C@H](C=O)C(C)=O	104.7
C=C(/C=C/CC(=O)O)C(=O)OC	72.0

## C4H8N2O3S (±1.9 kJ/mol)

isomer	relative enthalpy (kJ/mol)
CC(=O)NN[C@H](S)C(=O)O	79.2
CSN[C@H](C(N)=O)C(=O)O	0.0